# Calculated bonds broken and formed (gas phase, 298.15 K, bond dissociation enthalpies in kJ/mol, ±2 kJ/mol)

CS(=O)(=O)CCCCl + OO → O + CS(=O)(=O)C(O)CCCl: ΔH -270 kJ/mol
  broken: H-C in CS(=O)(=O)CCCCl 423, O-O in OO 210
  formed: H-O in O 496, C-O in CS(=O)(=O)C(O)CCCl 407

OCc1cc(Cl)n[nH]1 + ClCl → OCc1[nH]nc(Cl)c1Cl + Cl: ΔH -107 kJ/mol
  broken: C-H in OCc1cc(Cl)n[nH]1 510, Cl-Cl in ClCl 242
  formed: C-Cl in OCc1[nH]nc(Cl)c1Cl 428, H-Cl in Cl 431

CC(C)CNC(=O)NCCO + C → CCNC(=O)NCCO + CCC: ΔH 15 kJ/mol
  broken: C-C in CC(C)CNC(=O)NCCO 340, C-H in C 438
  formed: C-C in CCNC(=O)NCCO 351, C-H in CCC 412